Conformers (calculated, gas phase, atoms numbered as in the SMILES, hydrogens last, ±0.4 kJ/mol):

**CO[C@]12CCC[C@H]1CCC[C@]2(CCO)NN**

conformer: shape | ΔE (kJ/mol)
1: C1-O2-C3-C4 23°; C10-C11-C12-C13 176°; C11-C12-C13-O14 52°; C12-C13-O14-H37 -75°; C10-C11-N15-N16 75°; O2 on C3 equatorial; C4 on C3 axial; C6 on C7 equatorial; C12 on C11 equatorial; N15 on C11 axial; hydrogen bond O14-H···O2 2.04 Å; hydrogen bond N15-H···O2 2.10 Å | 0.0
2: C1-O2-C3-C4 71°; C10-C11-C12-C13 -55°; C11-C12-C13-O14 -64°; C12-C13-O14-H37 48°; C10-C11-N15-N16 -170°; O2 on C3 axial; C4 on C3 equatorial; C6 on C7 axial; C12 on C11 axial; N15 on C11 equatorial | 2.8
3: C1-O2-C3-C4 12°; C10-C11-C12-C13 -179°; C11-C12-C13-O14 57°; C12-C13-O14-H37 -49°; C10-C11-N15-N16 53°; O2 on C3 equatorial; C4 on C3 axial; C6 on C7 equatorial; C12 on C11 equatorial; N15 on C11 axial | 6.7
4: C1-O2-C3-C4 140°; C10-C11-C12-C13 -83°; C11-C12-C13-O14 60°; C12-C13-O14-H37 -70°; C10-C11-N15-N16 54°; O2 on C3 equatorial; C4 on C3 axial; C6 on C7 equatorial; C12 on C11 equatorial; N15 on C11 axial | 8.1
5: C1-O2-C3-C4 -30°; C10-C11-C12-C13 -58°; C11-C12-C13-O14 88°; C12-C13-O14-H37 -177°; C10-C11-N15-N16 164°; O2 on C3 equatorial; C4 on C3 axial; C6 on C7 equatorial; C12 on C11 equatorial; N15 on C11 axial; hydrogen bond N16-H···O2 2.22 Å | 13.2

**CO[C@]12CCC[C@H]1CCC[C@@]2(CCO)NN**

1: C1-O2-C3-C4 143°; C10-C11-C12-C13 52°; C11-C12-C13-O14 60°; C12-C13-O14-H37 -42°; C10-C11-N15-N16 177°; O2 on C3 equatorial; C4 on C3 axial; C6 on C7 equatorial; C12 on C11 axial; N15 on C11 equatorial; hydrogen bond N16-H···O2 2.07 Å | 0.0
2: C1-O2-C3-C4 136°; C10-C11-C12-C13 47°; C11-C12-C13-O14 59°; C12-C13-O14-H37 -19°; C10-C11-N15-N16 46°; O2 on C3 equatorial; C4 on C3 axial; C6 on C7 equatorial; C12 on C11 axial; N15 on C11 equatorial | 12.3
3: C1-O2-C3-C4 -42°; C10-C11-C12-C13 169°; C11-C12-C13-O14 -56°; C12-C13-O14-H37 53°; C10-C11-N15-N16 -54°; O2 on C3 equatorial; C4 on C3 axial; C6 on C7 equatorial; C12 on C11 axial; N15 on C11 equatorial; hydrogen bond N16-H···O14 2.30 Å | 20.2
4: C1-O2-C3-C4 -51°; C10-C11-C12-C13 37°; C11-C12-C13-O14 -177°; C12-C13-O14-H37 -61°; C10-C11-N15-N16 -58°; O2 on C3 equatorial; C4 on C3 axial; C6 on C7 equatorial; C12 on C11 axial; N15 on C11 equatorial | 26.1
5: C1-O2-C3-C4 -27°; C10-C11-C12-C13 -79°; C11-C12-C13-O14 -85°; C12-C13-O14-H37 34°; C10-C11-N15-N16 -62°; O2 on C3 equatorial; C4 on C3 axial; C6 on C7 equatorial; C12 on C11 axial; N15 on C11 equatorial; hydrogen bond O14-H···O2 1.81 Å | 28.8

**CO[C@]12CCC[C@@H]1CCC[C@@]2(CCO)NN**

1: C1-O2-C3-C4 -35°; C10-C11-C12-C13 86°; C11-C12-C13-O14 -48°; C12-C13-O14-H37 65°; C10-C11-N15-N16 -180°; O2 on C3 axial; C4 on C3 equatorial; C6 on C7 equatorial; C12 on C11 equatorial; N15 on C11 axial | 0.0
2: C1-O2-C3-C4 18°; C10-C11-C12-C13 -79°; C11-C12-C13-O14 58°; C12-C13-O14-H37 -67°; C10-C11-N15-N16 -60°; O2 on C3 axial; C4 on C3 equatorial; C6 on C7 equatorial; C12 on C11 equatorial; N15 on C11 axial; hydrogen bond O14-H···O2 1.98 Å | 0.8
3: C1-O2-C3-C4 48°; C10-C11-C12-C13 -56°; C11-C12-C13-O14 164°; C12-C13-O14-H37 175°; C10-C11-N15-N16 -55°; O2 on C3 axial; C4 on C3 equatorial; C6 on C7 equatorial; C12 on C11 equatorial; N15 on C11 axial | 4.7
4: C1-O2-C3-C4 -34°; C10-C11-C12-C13 51°; C11-C12-C13-O14 58°; C12-C13-O14-H37 175°; C10-C11-N15-N16 -161°; hydrogen bond N16-H···O14 2.21 Å | 6.4
5: C1-O2-C3-C4 51°; C10-C11-C12-C13 -177°; C11-C12-C13-O14 -66°; C12-C13-O14-H37 45°; C10-C11-N15-N16 57° | 9.6

**CC(=O)NCOC(=O)[C@H](O)C#N**

1: C1-C2-N4-C5 175°; C2-N4-C5-O6 -90°; N4-C5-O6-C7 -69°; C5-O6-C7-O8 3°; O6-C7-C9-O10 -168°; hydrogen bond O10-H···O8 2.10 Å | 0.0
2: C1-C2-N4-C5 177°; C2-N4-C5-O6 -88°; N4-C5-O6-C7 -69°; C5-O6-C7-O8 3°; O6-C7-C9-O10 -168°; hydrogen bond O10-H···O8 2.10 Å | 0.0
3: C1-C2-N4-C5 175°; C2-N4-C5-O6 -90°; N4-C5-O6-C7 -69°; C5-O6-C7-O8 3°; O6-C7-C9-O10 -168°; hydrogen bond O10-H···O8 2.11 Å | 0.1
4: C1-C2-N4-C5 -172°; C2-N4-C5-O6 83°; N4-C5-O6-C7 177°; C5-O6-C7-O8 1°; O6-C7-C9-O10 -175°; hydrogen bond O10-H···O8 2.06 Å | 6.0
5: C1-C2-N4-C5 -175°; C2-N4-C5-O6 85°; N4-C5-O6-C7 177°; C5-O6-C7-O8 2°; O6-C7-C9-O10 -174°; hydrogen bond O10-H···O8 2.06 Å | 6.2